# Computed electron affinities of radicals (gas phase, 298.15 K, from a machine-learned potential, ±0.6 kcal/mol)

radical                                anion                                   electron affinity (kcal/mol)
[CH2]C(=O)Oc1cc(C(=O)OC)nc(C(=O)OC)n1  [CH2-]C(=O)Oc1cc(C(=O)OC)nc(C(=O)OC)n1  65.0
[C]#CC(NC(=O)c1ccccc1)C(=O)O           [C-]#CC(NC(=O)c1ccccc1)C(=O)O           85.2
C#C[C](NC(=O)c1ccccc1)C(=O)O           C#C[C-](NC(=O)c1ccccc1)C(=O)O           55.8
C#CC([N]C(=O)c1ccccc1)C(=O)O           C#CC([N-]C(=O)c1ccccc1)C(=O)O           92.4
C#CC(NC(=O)c1ccccc1)C([O])=O           C#CC(NC(=O)c1ccccc1)C(=O)[O-]           98.9
C[Si](C)(C)C([NH])(C#N)CBr             C[Si](C)(C)C([NH-])(C#N)CBr             45.0
[O]c1ccn[nH]1                          [O-]c1ccn[nH]1                          50.0
OC1=CC=N[N]1                           Oc1ccn[n-]1                             59.9
C=Cc1cccc([S])n1                       C=Cc1cccc([S-])n1                       61.4